Bonds broken and formed, calculated (isolated molecules, 298.15 K, bond dissociation enthalpies in kcal/mol, from a machine-learned potential, ±0.5 kcal/mol):

O=CCCO + [H][H] -> CC=O + CO
Broken: C-C in O=CCCO 81.6, H-H in [H][H] 104.1
Formed: C-H in CC=O 95.3, C-H in CO 96.0
ΔH = 185.7 - 191.3 = -5.6 kcal/mol

CC(N)=CCl + N -> CN + NC=CCl
Broken: C-C in CC(N)=CCl 100.7, N-H in N 107.2
Formed: C-N in CN 84.2, C-H in NC=CCl 108.1
ΔH = 207.9 - 192.3 = 15.6 kcal/mol

CCC(=O)CCC=O + [H][H] -> C=O + CCC(=O)CC
Broken: C-C in CCC(=O)CCC=O 85.3, H-H in [H][H] 104.1
Formed: C-H in C=O 88.1, C-H in CCC(=O)CC 101.6
ΔH = 189.4 - 189.7 = -0.3 kcal/mol

C=CCC(N)CC=O + Br -> NBr + C=CCCCC=O
Broken: N-C in C=CCC(N)CC=O 86.9, Br-H in Br 87.2
Formed: N-Br in NBr 52.1, C-H in C=CCCCC=O 99.7
ΔH = 174.1 - 151.8 = 22.3 kcal/mol

OCCc1ccn[nH]1 + O -> Oc1ccn[nH]1 + CCO
Broken: C-C in OCCc1ccn[nH]1 112.9, O-H in O 118.6
Formed: C-O in Oc1ccn[nH]1 115.6, C-H in CCO 101.9
ΔH = 231.5 - 217.5 = 14.0 kcal/mol